Bond dissociation enthalpies, computed (isolated molecules, 298.15 K, some bonds left out, from a machine-learned potential, ±2 kJ/mol)

COC(=O)c1cnnc(SC2(C#N)OC3NCOC3O2)c1:

| bond | radicals formed | bond dissociation enthalpy (kJ/mol) |
| --- | --- | --- |
| C-S | COC(=O)c1cnnc([S])c1 + N#C[C]1OC2NCOC2O1 | 258 |
| C-S | COC(=O)c1c[c]nnc1 + N#CC1([S])OC2NCOC2O1 | 369 |
| C-O | [CH3] (methyl radical) + N#CC1(Sc2cc(C([O])=O)cnn2)OC2NCOC2O1 | 380 |
| C-H | COC(=O)c1cnnc(SC2(C#N)OC3N[CH]OC3O2)c1 + [H] (hydrogen atom) | 404 |
| N-H | COC(=O)c1cnnc(SC2(C#N)OC3[N]COC3O2)c1 + [H] (hydrogen atom) | 417 |
| C-H | [CH2]OC(=O)c1cnnc(SC2(C#N)OC3NCOC3O2)c1 + [H] (hydrogen atom) | 418 |
| C-O | C[O] (methoxy radical) + N#CC1(Sc2cc([C]=O)cnn2)OC2NCOC2O1 | 429 |
| C-C | COC(=O)c1cnnc(S[C]2OC3NCOC3O2)c1 + [C]#N | 431 |
| C-H | COC(=O)c1cnnc(SC2(C#N)O[C]3OCNC3O2)c1 + [H] (hydrogen atom) | 437 |
| C-H | COC(=O)c1cnnc(SC2(C#N)O[C]3NCOC3O2)c1 + [H] (hydrogen atom) | 437 |
| C-C | CO[C]=O + N#CC1(Sc2c[c]cnn2)OC2NCOC2O1 | 439 |
| C-H | COC(=O)c1[c]nnc(SC2(C#N)OC3NCOC3O2)c1 + [H] (hydrogen atom) | 463 |
| C-H | COC(=O)c1[c]c(SC2(C#N)OC3NCOC3O2)nnc1 + [H] (hydrogen atom) | 475 |

COC(=O)c1cnncc1OC(=O)c1nn[nH]c1NC(C)=O:

| bond | radicals formed | bond dissociation enthalpy (kJ/mol) |
| --- | --- | --- |
| C-O | COC(=O)c1cnncc1[O] + CC(=O)Nc1[nH]nnc1[C]=O | 360 |
| C-N | COC(=O)c1cnncc1OC(=O)c1nn[nH]c1[NH] + C[C]=O (acetyl radical) | 373 |
| C-O | [CH3] (methyl radical) + CC(=O)Nc1[nH]nnc1C(=O)Oc1cnncc1C([O])=O | 380 |
| C-C | COC(=O)c1cnncc1OC(=O)c1nn[nH]c1N[C]=O + [CH3] (methyl radical) | 392 |
| C-H | [CH2]C(=O)Nc1[nH]nnc1C(=O)Oc1cnncc1C(=O)OC + [H] (hydrogen atom) | 414 |
| C-H | [CH2]OC(=O)c1cnncc1OC(=O)c1nn[nH]c1NC(C)=O + [H] (hydrogen atom) | 419 |
| C-O | C[O] (methoxy radical) + CC(=O)Nc1[nH]nnc1C(=O)Oc1cnncc1[C]=O | 428 |
| C-O | COC(=O)c1[c]cnnc1 + CC(=O)Nc1[nH]nnc1C([O])=O | 428 |
| N-H | COC(=O)c1cnncc1OC(=O)c1nn[nH]c1[N]C(C)=O + [H] (hydrogen atom) | 438 |
| C-C | CO[C]=O + CC(=O)Nc1[nH]nnc1C(=O)Oc1[c]cnnc1 | 439 |
| N-H | COC(=O)c1cnncc1OC(=O)C1=C(NC(C)=O)[N]N=N1 + [H] (hydrogen atom) | 456 |
| C-H | COC(=O)c1cnn[c]c1OC(=O)c1nn[nH]c1NC(C)=O + [H] (hydrogen atom) | 457 |
| C-H | COC(=O)c1[c]nncc1OC(=O)c1nn[nH]c1NC(C)=O + [H] (hydrogen atom) | 458 |
| C-C | COC(=O)c1cnncc1O[C]=O + CC(=O)Nc1[c]nn[nH]1 | 510 |
| C-N | COC(=O)c1cnncc1OC(=O)c1[c][nH]nn1 + CC([NH])=O | 538 |

COC(=O)c1cnns1:

| bond | radicals formed | bond dissociation enthalpy (kJ/mol) |
| --- | --- | --- |
| C-O | [CH3] (methyl radical) + [O]C(=O)c1cnns1 | 378 |
| C-H | [CH2]OC(=O)c1cnns1 + [H] (hydrogen atom) | 418 |
| C-O | C[O] (methoxy radical) + O=[C]c1cnns1 | 424 |
| C-C | CO[C]=O + [c]1cnns1 | 462 |
| C-H | COC(=O)c1[c]nns1 + [H] (hydrogen atom) | 493 |

COC(=O)c1cnon1:

| bond | radicals formed | bond dissociation enthalpy (kJ/mol) |
| --- | --- | --- |
| C-O | [CH3] (methyl radical) + [O]C(=O)c1cnon1 | 382 |
| C-O | C[O] (methoxy radical) + O=[C]c1cnon1 | 427 |
| C-C | CO[C]=O + [c]1cnon1 | 461 |
| C-H | COC(=O)c1[c]non1 + [H] (hydrogen atom) | 506 |

COC(=O)c1cnsc1:

| bond | radicals formed | bond dissociation enthalpy (kJ/mol) |
| --- | --- | --- |
| C-O | [CH3] (methyl radical) + [O]C(=O)c1cnsc1 | 373 |
| C-O | C[O] (methoxy radical) + O=[C]c1cnsc1 | 423 |
| C-C | CO[C]=O + [c]1cnsc1 | 464 |
| C-H | COC(=O)c1[c]nsc1 + [H] (hydrogen atom) | 469 |
| C-H | COC(=O)c1[c]snc1 + [H] (hydrogen atom) | 494 |

COC(=O)c1coc2c(N)cccc12:

| bond | radicals formed | bond dissociation enthalpy (kJ/mol) |
| --- | --- | --- |
| C-O | [CH3] (methyl radical) + Nc1cccc2c(C([O])=O)coc12 | 370 |
| N-H | COC(=O)c1coc2c([NH])cccc12 + [H] (hydrogen atom) | 376 |
| C-H | [CH2]OC(=O)c1coc2c(N)cccc12 + [H] (hydrogen atom) | 415 |
| C-O | C[O] (methoxy radical) + Nc1cccc2c([C]=O)coc12 | 419 |
| C-N | COC(=O)c1coc2[c]cccc12 + [NH2] (amino radical) | 444 |
| C-H | COC(=O)c1coc2c(N)c[c]cc12 + [H] (hydrogen atom) | 472 |
| C-H | COC(=O)c1coc2c(N)[c]ccc12 + [H] (hydrogen atom) | 476 |
| C-C | CO[C]=O + Nc1cccc2[c]coc12 | 483 |
| C-H | COC(=O)c1coc2c(N)cc[c]c12 + [H] (hydrogen atom) | 484 |
| C-H | COC(=O)c1[c]oc2c(N)cccc12 + [H] (hydrogen atom) | 503 |

COC(=O)c1conn1:

| bond | radicals formed | bond dissociation enthalpy (kJ/mol) |
| --- | --- | --- |
| C-O | [CH3] (methyl radical) + [O]C(=O)c1conn1 | 378 |
| C-H | [CH2]OC(=O)c1conn1 + [H] (hydrogen atom) | 417 |
| C-O | C[O] (methoxy radical) + O=[C]c1conn1 | 423 |
| C-C | CO[C]=O + [c]1conn1 | 477 |